Deprotonation enthalpies of O=C(O)CNC(=O)Nc1ccco1, computed (isolated molecules, 298.15 K, ±0.6 kcal/mol):

ion formed	atom	deprotonation enthalpy (kcal/mol)
O=C([O-])CNC(=O)Nc1ccco1	O	325.7
O=C(O)CNC(=O)[N-]c1ccco1	N	326.8
O=C(O)C[N-]C(=O)Nc1ccco1	N	333.4
O=C(O)[CH-]NC(=O)Nc1ccco1	C	348.9